Interaction energies, computed (isolated molecules, molecules kept rigid in the shapes that they have in contact, zero with the same shapes far apart, ±0.4 kJ/mol):

CC[SiH3] and CNC(C)=O, Si···O:

distance (Å)  interaction energy (kJ/mol)
2.89          -10.4
3.09          -16.5
3.29          -17.9
3.49          -17.0
3.69          -15.2
3.99          -12.0
4.29          -9.1
4.79          -5.8
5.29          -3.7
6.29          -1.7
7.29          -0.9
9.29          -0.3

C[NH3+] and C1=CCC=C1, H···C:

distance (Å)  interaction energy (kJ/mol)
1.76          -46.3
1.96          -65.7
2.16          -70.2
2.36          -67.4
2.56          -61.4
2.86          -51.0
3.16          -41.4
3.66          -29.1
4.16          -21.0
5.16          -11.7
6.16          -6.9
8.16          -3.3

CC1CCCC1 and FC(F)F, C···C:

distance (Å)  interaction energy (kJ/mol)
3.29          -2.6
3.49          -7.1
3.69          -8.2
3.89          -7.6
4.09          -6.5
4.39          -4.8
4.69          -3.4
5.19          -1.8
5.69          -1.0
6.69          -0.3
7.69          -0.1
9.69          0.0

O and O, H···O:

distance (Å)  interaction energy (kJ/mol)
1.55          -5.0
1.75          -18.3
1.95          -21.1
2.15          -19.7
2.35          -16.9
2.65          -12.8
2.95          -9.4
3.45          -5.8
3.95          -3.8
4.95          -1.9
5.95          -1.0
7.95          -0.4

CCCCCBr and Cl, Br···H:

distance (Å)  interaction energy (kJ/mol)
2.13          -7.9
2.33          -16.3
2.53          -18.2
2.73          -17.1
2.93          -14.9
3.23          -11.4
3.53          -8.4
4.03          -5.0
4.53          -3.1
5.53          -1.3
6.53          -0.6
8.53          -0.2

O/N=C/S and c1ccsc1, H···C:

distance (Å)  interaction energy (kJ/mol)
1.94          -8.1
2.14          -16.4
2.34          -18.3
2.54          -17.2
2.74          -15.1
3.04          -11.7
3.34          -8.8
3.84          -5.4
4.34          -3.4
5.34          -1.5
6.34          -0.7
8.34          -0.2